Conformers, calculated (gas phase, atoms numbered as in the SMILES, hydrogens last, machine-learned potential, ±0.1 kcal/mol):

C=C[C@H](OC/C=C\Br)c1ccc(C(F)(F)F)cc1:

conformer,shape,relative energy (kcal/mol)
1,C1-C2-C3-O4 0°; C2-C3-O4-C5 168°; C3-O4-C5-C6 -73°; O4-C5-C6-C7 123°; C2-C3-C9-C10 72°,0.00
2,C1-C2-C3-O4 -121°; C2-C3-O4-C5 75°; C3-O4-C5-C6 77°; O4-C5-C6-C7 -124°; C2-C3-C9-C10 117°,0.20
3,C1-C2-C3-O4 1°; C2-C3-O4-C5 170°; C3-O4-C5-C6 88°; O4-C5-C6-C7 -136°; C2-C3-C9-C10 -123°,0.67
4,C1-C2-C3-O4 0°; C2-C3-O4-C5 170°; C3-O4-C5-C6 -178°; O4-C5-C6-C7 -177°; C2-C3-C9-C10 -110°,0.97
5,C1-C2-C3-O4 -125°; C2-C3-O4-C5 169°; C3-O4-C5-C6 174°; O4-C5-C6-C7 -134°; C2-C3-C9-C10 -90°,1.24

C=C[C@H](OC/C=C\Br)c1ccc(Cl)cc1:

conformer,shape,relative energy (kcal/mol)
1,C1-C2-C3-O4 0°; C2-C3-O4-C5 168°; C3-O4-C5-C6 -73°; O4-C5-C6-C7 126°; C2-C3-C9-C10 68°,0.00
2,C1-C2-C3-O4 -124°; C2-C3-O4-C5 167°; C3-O4-C5-C6 -76°; O4-C5-C6-C7 117°; C2-C3-C9-C10 -98°,0.38
3,C1-C2-C3-O4 135°; C2-C3-O4-C5 160°; C3-O4-C5-C6 81°; O4-C5-C6-C7 -126°; C2-C3-C9-C10 -111°,0.86
4,C1-C2-C3-O4 1°; C2-C3-O4-C5 171°; C3-O4-C5-C6 -180°; O4-C5-C6-C7 -159°; C2-C3-C9-C10 70°,0.94
5,C1-C2-C3-O4 2°; C2-C3-O4-C5 170°; C3-O4-C5-C6 -178°; O4-C5-C6-C7 -141°; C2-C3-C9-C10 72°,0.94

C=C[C@H](OC/C=C/Br)c1ccc([N+](=O)[O-])cc1:

conformer,shape,relative energy (kcal/mol)
1,C1-C2-C3-O4 2°; C2-C3-O4-C5 176°; C3-O4-C5-C6 -63°; O4-C5-C6-C7 122°; C2-C3-C9-C10 70°,0.00
2,C1-C2-C3-O4 -120°; C2-C3-O4-C5 75°; C3-O4-C5-C6 80°; O4-C5-C6-C7 9°; C2-C3-C9-C10 -74°,0.60
3,C1-C2-C3-O4 -123°; C2-C3-O4-C5 160°; C3-O4-C5-C6 -81°; O4-C5-C6-C7 -8°; C2-C3-C9-C10 89°,0.87
4,C1-C2-C3-O4 -2°; C2-C3-O4-C5 150°; C3-O4-C5-C6 63°; O4-C5-C6-C7 -121°; C2-C3-C9-C10 -104°,0.93
5,C1-C2-C3-O4 -125°; C2-C3-O4-C5 168°; C3-O4-C5-C6 174°; O4-C5-C6-C7 -1°; C2-C3-C9-C10 -92°,0.93